Reaction energies, calculated (isolated molecules, 298.15 K, ±3 kJ/mol):

reaction	type	heat of reaction (kJ/mol)	ΔG (kJ/mol)	log10 K
C=CCNC=CC(C)C + bromine, BrBr → CC(C)C=CNCC(Br)CBr	addition of bromine to the C=C bond	-125	-73	12.9
C=CCNC=CC(C)C + chlorine, ClCl → C=CC(Cl)NC=CC(C)C + hydrogen chloride, Cl	chlorination of a saturated carbon	-137	-135	23.6
C=CCNC=CC(C)C + hydrogen, [H][H] → C=CCNCCC(C)C	hydrogenation of the C=C bond	-98	-61	10.6
C=CCNC=CC(C)C + 1,3-butadiene, C=CC=C → C=CCNC1CC=CCC1C(C)C	Diels-Alder reaction with 1,3-butadiene	-139	-74	12.9
CC(C)COC(=O)NCN(C)C + water, O → CC(C)CO + CN(C)CNC(=O)O	hydrolysis of the C(=O)-O bond	20	11	-1.9
CC(C)COC(=O)NCN(C)C + chlorine, ClCl → CC(C)COC(=O)NC(Cl)N(C)C + hydrogen chloride, Cl	chlorination of a saturated carbon	-139	-137	23.9
CC(C)COC(=O)NCN(C)C + chlorine, ClCl → CC(C)COC(=O)NCN(C)CCl + hydrogen chloride, Cl	chlorination of a saturated carbon	-145	-142	24.9
CC(C)COC(=O)NCN(C)C + methane, C → isobutane, CC(C)C + COC(=O)NCN(C)C	exchange of groups with methane	26	17	-3.0
FC(F)C1CNSC1 + chlorine, ClCl → FC(F)C1CSNC1Cl + hydrogen chloride, Cl	chlorination of a saturated carbon	-125	-123	21.5
FC(F)C1CNSC1 + chlorine, ClCl → FC(F)C1CNSC1Cl + hydrogen chloride, Cl	chlorination of a saturated carbon	-116	-114	20.0
FC(F)C1CNSC1 + methane, C → CC1CNSC1 + FCF	exchange of groups with methane	36	28	-4.8